## Bonds broken and formed (calculated, isolated molecules, 298.15 K, bond dissociation enthalpies in kcal/mol, from a machine-learned potential, ±0.5 kcal/mol)

CP(C)CCCBr + S -> SCBr + CCP(C)C
Broken: C-C in CP(C)CCCBr 88.4, S-H in S 90.9
Formed: C-S in SCBr 72.3, C-H in CCP(C)C 99.7
ΔH = 179.3 - 172.0 = 7.3 kcal/mol

CP(C)CCCC=O + OO -> O + CP(C)CC(O)CC=O
Broken: H-C in CP(C)CCCC=O 97.9, O-O in OO 50.1
Formed: H-O in O 118.6, C-O in CP(C)CC(O)CC=O 96.2
ΔH = 148.0 - 214.8 = -66.8 kcal/mol